Calculated electron affinities of radicals (gas phase, 298.15 K, machine-learned potential, ±0.019 eV)

radical	anion	electron affinity (eV)
[NH]Nc1ncn[nH]1	[NH-]Nc1ncn[nH]1	1.137
N[N]c1ncn[nH]1	N[N-]c1ncn[nH]1	1.443
NNC1=NC=N[N]1	NNc1ncn[n-]1	2.743